**Heats of reaction, computed (gas phase, 298.15 K, ±2 to 5 kJ/mol)**

{"reaction": "COc1cnccc1C=Cn1ccnn1 + Br ⇌ COc1cnccc1C(Br)Cn1ccnn1", "type": "addition of hydrogen bromide to the C=C bond", "delta_h_kj_per_mol": -60.7}
{"reaction": "COc1cnccc1C=Cn1ccnn1 + Cl ⇌ COc1cnccc1CC(Cl)n1ccnn1", "type": "addition of hydrogen chloride to the C=C bond", "delta_h_kj_per_mol": -50.5}
{"reaction": "COc1cnccc1C=Cn1ccnn1 + Cl ⇌ COc1cnccc1C(Cl)Cn1ccnn1", "type": "addition of hydrogen chloride to the C=C bond", "delta_h_kj_per_mol": -47.0}
{"reaction": "COc1cnccc1C=Cn1ccnn1 + BrBr ⇌ COc1cnccc1C(Br)C(Br)n1ccnn1", "type": "addition of bromine to the C=C bond", "delta_h_kj_per_mol": -90.5}
{"reaction": "COc1cnccc1C=Cn1ccnn1 + ClCl ⇌ COc1cnccc1C=Cn1cc(Cl)nn1 + Cl", "type": "chlorination of the aromatic ring", "delta_h_kj_per_mol": -107.7}
{"reaction": "COc1cnccc1C=Cn1ccnn1 + ClCl ⇌ ClCOc1cnccc1C=Cn1ccnn1 + Cl", "type": "chlorination of a saturated carbon", "delta_h_kj_per_mol": -121.7}
{"reaction": "COc1cnccc1C=Cn1ccnn1 + Br ⇌ COc1cnccc1CC(Br)n1ccnn1", "type": "addition of hydrogen bromide to the C=C bond", "delta_h_kj_per_mol": -58.1}
{"reaction": "COc1cnccc1C=Cn1ccnn1 + O ⇌ COc1cnccc1C(O)Cn1ccnn1", "type": "addition of water to the C=C bond", "delta_h_kj_per_mol": -42.7}
{"reaction": "COc1cncn1C + O[N+](=O)[O-] ⇌ COc1c([N+](=O)[O-])ncn1C + O", "type": "nitration of the aromatic ring with nitric acid", "delta_h_kj_per_mol": -113.5}
{"reaction": "COc1cncn1C + ClCl ⇌ COc1cncn1CCl + Cl", "type": "chlorination of a saturated carbon", "delta_h_kj_per_mol": -115.2}
{"reaction": "COc1cncn1C + ClCl ⇌ COc1cnc(Cl)n1C + Cl", "type": "chlorination of the aromatic ring", "delta_h_kj_per_mol": -117.3}
{"reaction": "COc1cncn1C + O[N+](=O)[O-] ⇌ COc1cnc([N+](=O)[O-])n1C + O", "type": "nitration of the aromatic ring with nitric acid", "delta_h_kj_per_mol": -110.3}
{"reaction": "COc1cncn1C + ClCl ⇌ COc1c(Cl)ncn1C + Cl", "type": "chlorination of the aromatic ring", "delta_h_kj_per_mol": -108.5}
{"reaction": "COc1cncn1C + ClCl ⇌ Cn1cncc1OCCl + Cl", "type": "chlorination of a saturated carbon", "delta_h_kj_per_mol": -121.9}
{"reaction": "COc1cncnn1 + ClCl ⇌ ClCOc1cncnn1 + Cl", "type": "chlorination of a saturated carbon", "delta_h_kj_per_mol": -116.8}
{"reaction": "COc1cncnn1 + O[N+](=O)[O-] ⇌ COc1cnc([N+](=O)[O-])nn1 + O", "type": "nitration of the aromatic ring with nitric acid", "delta_h_kj_per_mol": -90.7}
{"reaction": "COc1cncnn1 + ClCl ⇌ COc1cnc(Cl)nn1 + Cl", "type": "chlorination of the aromatic ring", "delta_h_kj_per_mol": -115.4}
{"reaction": "COc1cncnn1 + ClCl ⇌ COc1nncnc1Cl + Cl", "type": "chlorination of the aromatic ring", "delta_h_kj_per_mol": -122.4}
{"reaction": "COc1cncnn1 + O[N+](=O)[O-] ⇌ COc1nncnc1[N+](=O)[O-] + O", "type": "nitration of the aromatic ring with nitric acid", "delta_h_kj_per_mol": -89.0}
{"reaction": "COc1cnnc(B(O)OCC(F)F)c1OC(F)(F)F + ClCl ⇌ COc1c(Cl)nnc(B(O)OCC(F)F)c1OC(F)(F)F + Cl", "type": "chlorination of the aromatic ring", "delta_h_kj_per_mol": -82.7}
{"reaction": "COc1cnnc(B(O)OCC(F)F)c1OC(F)(F)F + ClCl ⇌ COc1cnnc(B(O)OC(Cl)C(F)F)c1OC(F)(F)F + Cl", "type": "chlorination of a saturated carbon", "delta_h_kj_per_mol": -120.7}
{"reaction": "COc1cnnc(B(O)OCC(F)F)c1OC(F)(F)F + C ⇌ CC(F)F + COB(O)c1nncc(OC)c1OC(F)(F)F", "type": "exchange of groups with methane", "delta_h_kj_per_mol": 9.0}
{"reaction": "COc1cnnc(B(O)OCC(F)F)c1OC(F)(F)F + O[N+](=O)[O-] ⇌ COc1c([N+](=O)[O-])nnc(B(O)OCC(F)F)c1OC(F)(F)F + O", "type": "nitration of the aromatic ring with nitric acid", "delta_h_kj_per_mol": -77.8}
{"reaction": "COc1cnnc(B(O)OCC(F)F)c1OC(F)(F)F + ClCl ⇌ COc1cnnc(B(O)OCC(F)(F)Cl)c1OC(F)(F)F + Cl", "type": "chlorination of a saturated carbon", "delta_h_kj_per_mol": -124.7}
{"reaction": "COc1cnnc(B(O)OCC(F)F)c1OC(F)(F)F + C ⇌ CCOB(O)c1nncc(OC)c1OC(F)(F)F + FCF", "type": "exchange of groups with methane", "delta_h_kj_per_mol": 26.0}
{"reaction": "COc1cnnc(F)n1 + O[N+](=O)[O-] ⇌ COc1nc(F)nnc1[N+](=O)[O-] + O", "type": "nitration of the aromatic ring with nitric acid", "delta_h_kj_per_mol": -80.2}
{"reaction": "COc1cnnc(F)n1 + ClCl ⇌ COc1nc(F)nnc1Cl + Cl", "type": "chlorination of the aromatic ring", "delta_h_kj_per_mol": -110.7}
{"reaction": "COc1cnnc(F)n1 + ClCl ⇌ Fc1nncc(OCCl)n1 + Cl", "type": "chlorination of a saturated carbon", "delta_h_kj_per_mol": -113.3}
{"reaction": "COc1cnnnc1Br + ClCl ⇌ ClCOc1cnnnc1Br + Cl", "type": "chlorination of a saturated carbon", "delta_h_kj_per_mol": -116.9}
{"reaction": "COc1cnnnc1Br + ClCl ⇌ COc1c(Cl)nnnc1Br + Cl", "type": "chlorination of the aromatic ring", "delta_h_kj_per_mol": -102.0}
{"reaction": "COc1cnnnc1Br + O[N+](=O)[O-] ⇌ COc1c(Br)nnnc1[N+](=O)[O-] + O", "type": "nitration of the aromatic ring with nitric acid", "delta_h_kj_per_mol": -72.1}
{"reaction": "COc1cnnnc1Br + Cl ⇌ COc1cnnnc1Cl + Br", "type": "exchange of bromine for chlorine", "delta_h_kj_per_mol": 3.8}
{"reaction": "COc1cnno1 + O[N+](=O)[O-] ⇌ COc1onnc1[N+](=O)[O-] + O", "type": "nitration of the aromatic ring with nitric acid", "delta_h_kj_per_mol": -79.1}
{"reaction": "COc1cnno1 + ClCl ⇌ COc1onnc1Cl + Cl", "type": "chlorination of the aromatic ring", "delta_h_kj_per_mol": -97.4}
{"reaction": "COc1cnno1 + ClCl ⇌ ClCOc1cnno1 + Cl", "type": "chlorination of a saturated carbon", "delta_h_kj_per_mol": -114.5}
{"reaction": "COc1cnns1 + ClCl ⇌ COc1snnc1Cl + Cl", "type": "chlorination of the aromatic ring", "delta_h_kj_per_mol": -106.6}
{"reaction": "COc1cnns1 + ClCl ⇌ ClCOc1cnns1 + Cl", "type": "chlorination of a saturated carbon", "delta_h_kj_per_mol": -117.8}
{"reaction": "COc1cnns1 + O[N+](=O)[O-] ⇌ COc1snnc1[N+](=O)[O-] + O", "type": "nitration of the aromatic ring with nitric acid", "delta_h_kj_per_mol": -88.8}
{"reaction": "COc1cnoc1 + ClCl ⇌ COc1cnoc1Cl + Cl", "type": "chlorination of the aromatic ring", "delta_h_kj_per_mol": -100.5}
{"reaction": "COc1cnoc1 + ClCl ⇌ COc1conc1Cl + Cl", "type": "chlorination of the aromatic ring", "delta_h_kj_per_mol": -107.5}
{"reaction": "COc1cnoc1 + ClCl ⇌ ClCOc1cnoc1 + Cl", "type": "chlorination of a saturated carbon", "delta_h_kj_per_mol": -123.6}
{"reaction": "COc1cnoc1 + O[N+](=O)[O-] ⇌ COc1cnoc1[N+](=O)[O-] + O", "type": "nitration of the aromatic ring with nitric acid", "delta_h_kj_per_mol": -80.4}
{"reaction": "COc1cnoc1 + O[N+](=O)[O-] ⇌ COc1conc1[N+](=O)[O-] + O", "type": "nitration of the aromatic ring with nitric acid", "delta_h_kj_per_mol": -79.0}
{"reaction": "COc1cnoc1Cl + O[N+](=O)[O-] ⇌ COc1c([N+](=O)[O-])noc1Cl + O", "type": "nitration of the aromatic ring with nitric acid", "delta_h_kj_per_mol": -81.0}
{"reaction": "COc1cnoc1Cl + ClCl ⇌ ClCOc1cnoc1Cl + Cl", "type": "chlorination of a saturated carbon", "delta_h_kj_per_mol": -126.3}
{"reaction": "COc1cnoc1Cl + ClCl ⇌ COc1c(Cl)noc1Cl + Cl", "type": "chlorination of the aromatic ring", "delta_h_kj_per_mol": -108.7}
{"reaction": "COc1cnsc1C(N)=O + O ⇌ COc1cnsc1C(=O)O + N", "type": "hydrolysis of the C(=O)-N bond", "delta_h_kj_per_mol": 20.5}
{"reaction": "COc1cnsc1C(N)=O + ClCl ⇌ COc1c(Cl)nsc1C(N)=O + Cl", "type": "chlorination of the aromatic ring", "delta_h_kj_per_mol": -114.3}
{"reaction": "COc1cnsc1C(N)=O + ClCl ⇌ NC(=O)c1sncc1OCCl + Cl", "type": "chlorination of a saturated carbon", "delta_h_kj_per_mol": -120.7}
{"reaction": "COc1cnsc1C(N)=O + O[N+](=O)[O-] ⇌ COc1c([N+](=O)[O-])nsc1C(N)=O + O", "type": "nitration of the aromatic ring with nitric acid", "delta_h_kj_per_mol": -91.2}
{"reaction": "COc1cnsc1F + O[N+](=O)[O-] ⇌ COc1c([N+](=O)[O-])nsc1F + O", "type": "nitration of the aromatic ring with nitric acid", "delta_h_kj_per_mol": -95.3}
{"reaction": "COc1cnsc1F + ClCl ⇌ Fc1sncc1OCCl + Cl", "type": "chlorination of a saturated carbon", "delta_h_kj_per_mol": -124.0}
{"reaction": "COc1cnsc1F + ClCl ⇌ COc1c(Cl)nsc1F + Cl", "type": "chlorination of the aromatic ring", "delta_h_kj_per_mol": -119.2}